**Computed conformers (isolated molecules, atoms numbered as in the SMILES, hydrogens last, from a machine-learned potential, ±0.004 eV)**

**Cc1cnn(C/C(=C/c2cccc3ccccc23)CCO)c1CN**

conformer: shape | energy above the lowest (eV)
- 1: N4-N5-C6-C7 -79°; N5-C6-C7-C8 6°; C7-C8-C9-C10 -72°; C6-C7-C19-C20 99°; C7-C19-C20-O21 -57°; hydrogen bond N24-H···O21 2.25 Å | 0.000
- 2: N4-N5-C6-C7 -113°; N5-C6-C7-C8 -111°; C7-C8-C9-C10 -112°; C6-C7-C19-C20 -49°; C7-C19-C20-O21 -58° | 0.013
- 3: N4-N5-C6-C7 -59°; N5-C6-C7-C8 -73°; C7-C8-C9-C10 116°; C6-C7-C19-C20 -51°; C7-C19-C20-O21 -61°; hydrogen bond O21-H···N4 1.89 Å | 0.016
- 4: N4-N5-C6-C7 -71°; N5-C6-C7-C8 -52°; C7-C8-C9-C10 64°; C6-C7-C19-C20 -76°; C7-C19-C20-O21 67°; hydrogen bond O21-H···N4 1.94 Å | 0.024
- 5: N4-N5-C6-C7 42°; N5-C6-C7-C8 -132°; C7-C8-C9-C10 -64°; C6-C7-C19-C20 60°; C7-C19-C20-O21 -70° | 0.102

**COC(=O)c1cnn(C#C/C=N/OC(F)F)n1**

- 1: C1-O2-C3-O4 0°; O2-C3-C5-C6 180°; C11-N12-O13-C14 -172°; N12-O13-C14-F15 83° | 0.000
- 2: C1-O2-C3-O4 0°; O2-C3-C5-C6 -179°; C11-N12-O13-C14 -172°; N12-O13-C14-F15 83° | 0.001
- 3: C1-O2-C3-O4 0°; O2-C3-C5-C6 -1°; C11-N12-O13-C14 171°; N12-O13-C14-F15 160° | 0.037

**COC(=O)c1cnn(C#C/C=N\OC(F)F)n1**

- 1: C1-O2-C3-O4 0°; O2-C3-C5-C6 179°; C11-N12-O13-C14 -172°; N12-O13-C14-F15 83° | 0.000
- 2: C1-O2-C3-O4 0°; O2-C3-C5-C6 178°; C11-N12-O13-C14 -173°; N12-O13-C14-F15 -161° | 0.002
- 3: C1-O2-C3-O4 0°; O2-C3-C5-C6 -1°; C11-N12-O13-C14 -180°; N12-O13-C14-F15 60° | 0.051

**COC(=O)[C@H](CCO)CCC(C)=O**

- 1: C1-O2-C3-O4 0°; O2-C3-C5-C6 -61°; C3-C5-C6-C7 149°; C5-C6-C7-O8 52°; C6-C7-O8-H22 50°; hydrogen bond O8-H···O13 1.92 Å | 0.000
- 2: C1-O2-C3-O4 -5°; O2-C3-C5-C6 34°; C3-C5-C6-C7 173°; C5-C6-C7-O8 -56°; C6-C7-O8-H22 -176° | 0.001
- 3: C1-O2-C3-O4 1°; O2-C3-C5-C6 -90°; C3-C5-C6-C7 53°; C5-C6-C7-O8 55°; C6-C7-O8-H22 -76° | 0.006
- 4: C1-O2-C3-O4 0°; O2-C3-C5-C6 -135°; C3-C5-C6-C7 65°; C5-C6-C7-O8 -180°; C6-C7-O8-H22 63° | 0.014
- 5: C1-O2-C3-O4 -1°; O2-C3-C5-C6 -71°; C3-C5-C6-C7 155°; C5-C6-C7-O8 -65°; C6-C7-O8-H22 -61° | 0.063

**O=C(/C=C/[C@H](O)c1ccco1)C(F)F**

- 1: O1-C2-C3-C4 -3°; C3-C4-C5-O6 3°; C4-C5-O6-H18 -174°; C4-C5-C7-C8 13°; O1-C2-C12-F13 123° | 0.000
- 2: O1-C2-C3-C4 -180°; C3-C4-C5-O6 4°; C4-C5-O6-H18 -173°; C4-C5-C7-C8 13°; O1-C2-C12-F13 -122° | 0.004
- 3: O1-C2-C3-C4 3°; C3-C4-C5-O6 1°; C4-C5-O6-H18 -78°; C4-C5-C7-C8 -116°; O1-C2-C12-F13 122° | 0.023
- 4: O1-C2-C3-C4 -179°; C3-C4-C5-O6 136°; C4-C5-O6-H18 -72°; C4-C5-C7-C8 -110°; O1-C2-C12-F13 121° | 0.050
- 5: O1-C2-C3-C4 3°; C3-C4-C5-O6 -129°; C4-C5-O6-H18 -165°; C4-C5-C7-C8 -5°; O1-C2-C12-F13 -121° | 0.064

**O=C(/C=C\[C@H](O)c1ccco1)C(F)F**

- 1: O1-C2-C3-C4 16°; C3-C4-C5-O6 -71°; C4-C5-O6-H18 74°; C4-C5-C7-C8 127°; O1-C2-C12-F13 117°; hydrogen bond O6-H···O1 2.01 Å | 0.000
- 2: O1-C2-C3-C4 -10°; C3-C4-C5-O6 -147°; C4-C5-O6-H18 -85°; C4-C5-C7-C8 -105°; O1-C2-C12-F13 124° | 0.020
- 3: O1-C2-C3-C4 10°; C3-C4-C5-O6 35°; C4-C5-O6-H18 -64°; C4-C5-C7-C8 27°; O1-C2-C12-F13 114°; hydrogen bond O6-H···O1 1.85 Å | 0.040
- 4: O1-C2-C3-C4 -11°; C3-C4-C5-O6 50°; C4-C5-O6-H18 -60°; C4-C5-C7-C8 124°; O1-C2-C12-F13 -120°; hydrogen bond O6-H···O1 1.82 Å | 0.042
- 5: O1-C2-C3-C4 -8°; C3-C4-C5-O6 47°; C4-C5-O6-H18 -60°; C4-C5-C7-C8 121°; O1-C2-C12-F13 127°; hydrogen bond O6-H···O1 1.81 Å | 0.043